## Interaction energies of N=C(S)CCN and CC(=O)O (acetic acid), N···H, calculated (gas phase, molecules kept rigid in the shapes that they have in contact, zero with the same shapes far apart, from a machine-learned potential, ±0.4 kJ/mol)

distance (Å)	interaction energy (kJ/mol)
1.34	-19
1.54	-57
1.74	-65
1.94	-61
2.14	-52
2.44	-39
2.74	-28
3.24	-16
3.74	-9
4.74	-4
5.74	-1
7.74	0